Tautomers (computed, gas phase, 298.15 K, ±0.4 kcal/mol):

| tautomer A | tautomer B | ΔH (A to B) (kcal/mol) | ΔG (A to B) (kcal/mol) |
| --- | --- | --- | --- |
| CC(=O)NCC(C)(C)F | CC(O)=NCC(C)(C)F | 13.9 | 14.5 |
| CC(=O)NCC(C)(C)F | C=C(O)NCC(C)(C)F | 25.5 | 26.4 |
| CC(=O)NCC(C)(C)N | CC(O)=NCC(C)(C)N | 11.7 | 13.2 |
| CC(=O)NCC(C)(C)N | C=C(O)NCC(C)(C)N | 24.9 | 25.7 |
| CC(=O)NCC(C)(C)N(C)C | C=C(O)NCC(C)(C)N(C)C | 23.7 | 26.0 |
| CC(=O)NCC(C)(C)N(C)C | CC(O)=NCC(C)(C)N(C)C | 15.3 | 15.5 |